Computed reaction thermochemistry (isolated molecules, 298.15 K, ±0.02 eV):

{"reaction": "C#CN1CCN=N1 + ClCl (chlorine) = C#CN1N=NCC1Cl + Cl (hydrogen chloride)", "type": "chlorination of a saturated carbon", "reaction_enthalpy_ev": -1.321}
{"reaction": "C#CN1CCN=N1 + ClCl (chlorine) = C#CN1CC(Cl)N=N1 + Cl (hydrogen chloride)", "type": "chlorination of a saturated carbon", "reaction_enthalpy_ev": -1.186}
{"reaction": "C#CN1CCN=N1 + [H][H] (hydrogen) = C=CN1CCN=N1", "type": "hydrogenation of the C#C bond to C=C", "reaction_enthalpy_ev": -2.234}
{"reaction": "CO[SiH2]CC(C)=O + O (water) = CO[SiH2]CC(C)(O)O", "type": "hydration of the carbonyl group", "reaction_enthalpy_ev": -0.250}
{"reaction": "CO[SiH2]CC(C)=O + ClCl (chlorine) = CO[SiH2]C(Cl)C(C)=O + Cl (hydrogen chloride)", "type": "chlorination of a saturated carbon", "reaction_enthalpy_ev": -1.106}
{"reaction": "CO[SiH2]CC(C)=O + [H][H] (hydrogen) = CO[SiH2]CC(C)O", "type": "hydrogenation of the C=O bond", "reaction_enthalpy_ev": -0.557}
{"reaction": "CO[SiH2]CC(C)=O + ClCl (chlorine) = CC(=O)C[SiH2]OCCl + Cl (hydrogen chloride)", "type": "chlorination of a saturated carbon", "reaction_enthalpy_ev": -1.398}
{"reaction": "CO[SiH2]CC(C)=O + CN (methylamine) = CN=C(C)C[SiH2]OC + O (water)", "type": "imine formation with methylamine", "reaction_enthalpy_ev": 0.007}
{"reaction": "CO[SiH2]CC(C)=O + NO (hydroxylamine) = CO[SiH2]CC(C)=NO + O (water)", "type": "oxime formation", "reaction_enthalpy_ev": -0.465}
{"reaction": "CO[SiH2]CC(C)=O + C#N (hydrogen cyanide) = CO[SiH2]CC(C)(O)C#N", "type": "addition of hydrogen cyanide to the carbonyl group", "reaction_enthalpy_ev": -0.454}
{"reaction": "CO[SiH2]CC(C)=O + C (methane) = CC=O (acetaldehyde) + CC[SiH2]OC", "type": "exchange of groups with methane", "reaction_enthalpy_ev": 0.539}